Isomers of C7H9N3O (computed, isolated molecules, 298.15 K, from a machine-learned potential, ±0.02 eV)

| isomer | ΔH relative to the lowest isomer listed (eV) |
| --- | --- |
| NC(=O)Nc1ccc(N)cc1 | 0.000 |
| CC(=O)Nc1cccnc1N | 0.230 |
| CNC(=O)Nc1ccncc1 | 0.503 |
| C=C(C)c1c[nH]c(=O)nc1N | 0.714 |
| NNC(=O)Nc1ccccc1 | 1.098 |